# Conformers of CONC(=S)NC(F)(F)F, calculated (isolated molecules, atoms numbered as in the SMILES, hydrogens last, ±0.4 kJ/mol)

conformer	shape	energy above the lowest (kJ/mol)
1	C1-O2-N3-C4 126°; O2-N3-C4-S5 161°; N3-C4-N6-C7 -180°; C4-N6-C7-F8 -178°	0.00
2	C1-O2-N3-C4 80°; O2-N3-C4-S5 -160°; N3-C4-N6-C7 172°; C4-N6-C7-F8 -60°	4.74
3	C1-O2-N3-C4 96°; O2-N3-C4-S5 -13°; N3-C4-N6-C7 29°; C4-N6-C7-F8 172°	10.80
4	C1-O2-N3-C4 -96°; O2-N3-C4-S5 19°; N3-C4-N6-C7 38°; C4-N6-C7-F8 -71°	12.73
5	C1-O2-N3-C4 145°; O2-N3-C4-S5 151°; N3-C4-N6-C7 -23°; C4-N6-C7-F8 93°	13.08